Computed vibrations (gas phase, harmonic)

NC(=O)/N=C\C=C/OC(F)(F)F, C5H5F3N2O2

Frequencies (harmonic, cm-1): 21, 35, 43, 85, 108, 155, 218, 268, 367, 399, 427, 453, 465, 507, 565, 588, 624, 633, 695, 751, 795, 838, 859, 910, 951, 989, 1071, 1117, 1176, 1222, 1253, 1278, 1323, 1354, 1400, 1459, 1618, 1668, 1709, 1769, 3150, 3219, 3241, 3610, 3746
Zero-point energy: 294 kJ/mol
Entropy at 298.15 K (vibrations below 60 cm^-1 counted as 60): 453.1 J/(mol K)
Rotational constants (GHz): 2.974, 0.319, 0.311

NC(=O)/N=C\C=C\OC(F)(F)F, C5H5F3N2O2

Frequencies (harmonic, cm-1): 23, 35, 65, 79, 133, 153, 209, 297, 325, 350, 390, 449, 469, 502, 535, 574, 626, 640, 694, 722, 826, 853, 866, 911, 952, 989, 1116, 1161, 1186, 1221, 1242, 1298, 1328, 1356, 1366, 1439, 1617, 1677, 1713, 1769, 3108, 3201, 3231, 3613, 3750
Zero-point energy: 293 kJ/mol
Entropy at 298.15 K (vibrations below 60 cm^-1 counted as 60): 453.9 J/(mol K)
Rotational constants (GHz): 2.827, 0.308, 0.299

CC(=O)Cc1cc([N+](=O)[O-])on1, C6H6N2O4

Frequencies (harmonic, cm-1): 33, 41, 69, 84, 124, 167, 201, 294, 332, 348, 435, 463, 538, 577, 602, 653, 761, 771, 824, 834, 855, 862, 954, 986, 999, 1025, 1058, 1122, 1191, 1219, 1304, 1354, 1388, 1402, 1451, 1468, 1473, 1487, 1512, 1605, 1647, 1785, 3039, 3046, 3106, 3116, 3170, 3313
Zero-point energy: 330 kJ/mol
Entropy at 298.15 K (vibrations below 60 cm^-1 counted as 60): 443.4 J/(mol K)
Rotational constants (GHz): 2.569, 0.467, 0.410

O=C(CF)Nc1ccccc1, C8H8FNO

Frequencies (harmonic, cm-1): 38, 73, 110, 137, 234, 255, 340, 413, 483, 508, 515, 573, 625, 646, 682, 704, 768, 848, 865, 924, 974, 986, 1007, 1018, 1038, 1052, 1076, 1111, 1174, 1200, 1261, 1264, 1274, 1345, 1360, 1392, 1482, 1492, 1535, 1590, 1649, 1655, 1762, 3090, 3152, 3170, 3190, 3199, 3213, 3254, 3618
Zero-point energy: 391 kJ/mol
Entropy at 298.15 K (vibrations below 60 cm^-1 counted as 60): 406.7 J/(mol K)
Rotational constants (GHz): 2.748, 0.608, 0.499

N#C/C(=C/Oc1ccccc1)C1CC1, C12H11NO

Frequencies (harmonic, cm-1): 28, 41, 60, 72, 128, 160, 178, 268, 287, 305, 399, 419, 447, 494, 530, 592, 610, 624, 625, 703, 732, 773, 795, 836, 839, 842, 887, 916, 926, 954, 983, 1003, 1019, 1044, 1050, 1064, 1088, 1099, 1136, 1166, 1175, 1191, 1208, 1227, 1265, 1282, 1325, 1351, 1354, 1435, 1475, 1492, 1514, 1530, 1642, 1647, 1702, 2270, 3149, 3152, 3188, 3191, 3196, 3205, 3206, 3212, 3217, 3238, 3250
Zero-point energy: 523 kJ/mol
Entropy at 298.15 K (vibrations below 60 cm^-1 counted as 60): 469.7 J/(mol K)
Rotational constants (GHz): 1.732, 0.311, 0.281

Cc1ccc([C@@H](C)[C@@H](Cc2cnnnc2N)OC(C)(C)C)[nH]1, C16H25N5O

Frequencies (harmonic, cm-1): 28, 44, 56, 66, 71, 85, 99, 112, 123, 162, 181, 185, 195, 214, 232, 244, 261, 270, 280, 290, 293, 314, 331, 349, 376, 384, 404, 424, 444, 463, 470, 496, 538, 558, 584, 594, 614, 630, 662, 677, 691, 726, 745, 760, 786, 792, 829, 841, 860, 919, 924, 935, 941, 960, 963, 968, 974, 993, 1005, 1012, 1034, 1044, 1048, 1055, 1062, 1069, 1087, 1094, 1120, 1145, 1155, 1202, 1223, 1234, 1262, 1274, 1275, 1282, 1295, 1307, 1328, 1333, 1356, 1370, 1392, 1396, 1405, 1412, 1417, 1421, 1428, 1439, 1444, 1459, 1481, 1486, 1491, 1492, 1492, 1499, 1506, 1510, 1513, 1514, 1523, 1555, 1594, 1615, 1634, 1659, 3021, 3034, 3034, 3037, 3038, 3040, 3044, 3051, 3097, 3099, 3112, 3112, 3118, 3121, 3124, 3124, 3126, 3130, 3136, 3192, 3239, 3253, 3501, 3617, 3620
Zero-point energy: 1058 kJ/mol
Entropy at 298.15 K (vibrations below 60 cm^-1 counted as 60): 643.7 J/(mol K)
Rotational constants (GHz): 0.366, 0.272, 0.217